## Conformers (computed, gas phase, atoms numbered as in the SMILES, hydrogens last, ±0.4 kJ/mol)

### C=C(C)[C@](N)(C#N)CCc1ccccc1

| conformer | shape | energy above the lowest (kJ/mol) |
| --- | --- | --- |
| 1 | C1-C2-C4-N5 117°; C2-C4-N5-H21 -63°; C2-C4-C8-C9 163°; C4-C8-C9-C10 62°; C8-C9-C10-C11 -107° | 0.00 |
| 2 | C1-C2-C4-N5 111°; C2-C4-N5-H21 -177°; C2-C4-C8-C9 68°; C4-C8-C9-C10 -79°; C8-C9-C10-C11 -74° | 2.41 |
| 3 | C1-C2-C4-N5 -9°; C2-C4-N5-H21 -178°; C2-C4-C8-C9 -55°; C4-C8-C9-C10 -174°; C8-C9-C10-C11 100° | 3.11 |
| 4 | C1-C2-C4-N5 120°; C2-C4-N5-H21 -66°; C2-C4-C8-C9 52°; C4-C8-C9-C10 66°; C8-C9-C10-C11 66° | 5.38 |
| 5 | C1-C2-C4-N5 114°; C2-C4-N5-H21 68°; C2-C4-C8-C9 57°; C4-C8-C9-C10 -179°; C8-C9-C10-C11 -86° | 7.44 |

### C=C(C)[C@](N)(C#N)CO

| conformer | shape | energy above the lowest (kJ/mol) |
| --- | --- | --- |
| 1 | C1-C2-C4-N5 -8°; C2-C4-N5-H15 -172°; C2-C4-C8-O9 -60°; C4-C8-O9-H19 -43° | 0.00 |
| 2 | C1-C2-C4-N5 142°; C2-C4-N5-H15 -62°; C2-C4-C8-O9 63°; C4-C8-O9-H19 -54° | 4.84 |
| 3 | C1-C2-C4-N5 -124°; C2-C4-N5-H15 -69°; C2-C4-C8-O9 -179°; C4-C8-O9-H19 -75° | 5.28 |
| 4 | C1-C2-C4-N5 1°; C2-C4-N5-H15 49°; C2-C4-C8-O9 179°; C4-C8-O9-H19 41°; hydrogen bond O9-H···N5 2.19 Å | 6.47 |
| 5 | C1-C2-C4-N5 -119°; C2-C4-N5-H15 -45°; C2-C4-C8-O9 -66°; C4-C8-O9-H19 -39°; hydrogen bond O9-H···N5 2.21 Å | 7.05 |

### C=C(C)[C@](N)(C#N)COC(F)(F)F

| conformer | shape | energy above the lowest (kJ/mol) |
| --- | --- | --- |
| 1 | C1-C2-C4-N5 138°; C2-C4-N5-H19 -64°; C2-C4-C8-O9 -177°; C4-C8-O9-C10 180°; C8-O9-C10-F11 61° | 0.00 |
| 2 | C1-C2-C4-N5 113°; C2-C4-N5-H19 -56°; C2-C4-C8-O9 59°; C4-C8-O9-C10 -175°; C8-O9-C10-F11 -59° | 2.31 |
| 3 | C1-C2-C4-N5 -126°; C2-C4-N5-H19 -62°; C2-C4-C8-O9 -178°; C4-C8-O9-C10 -178°; C8-O9-C10-F11 -179° | 6.25 |
| 4 | C1-C2-C4-N5 9°; C2-C4-N5-H19 69°; C2-C4-C8-O9 -63°; C4-C8-O9-C10 173°; C8-O9-C10-F11 -63° | 7.06 |
| 5 | C1-C2-C4-N5 5°; C2-C4-N5-H19 62°; C2-C4-C8-O9 -176°; C4-C8-O9-C10 -178°; C8-O9-C10-F11 -59° | 9.52 |

### C=C(C)[C@](N)(C#N)C[S@@](C)=O

| conformer | shape | energy above the lowest (kJ/mol) |
| --- | --- | --- |
| 1 | C1-C2-C4-N5 120°; C2-C4-N5-H17 -62°; C2-C4-C8-S9 178°; C4-C8-S9-C10 -89°; hydrogen bond N5-H···O11 2.03 Å | 0.00 |
| 2 | C1-C2-C4-N5 0°; C2-C4-N5-H17 -165°; C2-C4-C8-S9 -55°; C4-C8-S9-C10 -171°; hydrogen bond N5-H···O11 2.11 Å | 2.70 |
| 3 | C1-C2-C4-N5 -18°; C2-C4-N5-H17 -71°; C2-C4-C8-S9 -83°; C4-C8-S9-C10 165° | 5.65 |
| 4 | C1-C2-C4-N5 155°; C2-C4-N5-H17 70°; C2-C4-C8-S9 -53°; C4-C8-S9-C10 -170°; hydrogen bond N5-H···O11 2.14 Å | 6.27 |
| 5 | C1-C2-C4-N5 -141°; C2-C4-N5-H17 -164°; C2-C4-C8-S9 -61°; C4-C8-S9-C10 -165°; hydrogen bond N5-H···O11 2.08 Å | 11.42 |

### C=C(C)[C@](N)(C#N)Cc1ccc(N)cc1

| conformer | shape | energy above the lowest (kJ/mol) |
| --- | --- | --- |
| 1 | C1-C2-C4-N5 134°; C2-C4-N5-H21 178°; C2-C4-C8-C9 -175°; C4-C8-C9-C10 -85°; C11-C12-N13-H27 -156° | 0.00 |
| 2 | C1-C2-C4-N5 -32°; C2-C4-N5-H21 -178°; C2-C4-C8-C9 55°; C4-C8-C9-C10 -95°; C11-C12-N13-H27 -26° | 3.39 |
| 3 | C1-C2-C4-N5 -126°; C2-C4-N5-H21 179°; C2-C4-C8-C9 -176°; C4-C8-C9-C10 -84°; C11-C12-N13-H27 -26° | 6.49 |
| 4 | C1-C2-C4-N5 -12°; C2-C4-N5-H21 -53°; C2-C4-C8-C9 -67°; C4-C8-C9-C10 -92°; C11-C12-N13-H27 -26° | 7.05 |
| 5 | C1-C2-C4-N5 -16°; C2-C4-N5-H21 -175°; C2-C4-C8-C9 -53°; C4-C8-C9-C10 -78°; C11-C12-N13-H27 157° | 8.06 |

### C=C(C)C[C@](N)(C#N)C(C)(C)C

| conformer | shape | energy above the lowest (kJ/mol) |
| --- | --- | --- |
| 1 | C1-C2-C4-C5 -93°; C2-C4-C5-N6 62°; C4-C5-N6-H20 -168°; C4-C5-C9-C10 -174° | 0.00 |
| 2 | C1-C2-C4-C5 14°; C2-C4-C5-N6 61°; C4-C5-N6-H20 -49°; C4-C5-C9-C10 -55° | 8.39 |
| 3 | C1-C2-C4-C5 122°; C2-C4-C5-N6 -179°; C4-C5-N6-H20 -50°; C4-C5-C9-C10 -168° | 9.62 |
| 4 | C1-C2-C4-C5 -106°; C2-C4-C5-N6 44°; C4-C5-N6-H20 51°; C4-C5-C9-C10 50° | 10.73 |
| 5 | C1-C2-C4-C5 -120°; C2-C4-C5-N6 37°; C4-C5-N6-H20 43°; C4-C5-C9-C10 173° | 13.14 |